Bond strengths (computed, isolated molecules, 298.15 K, some bonds left out, ±2 kJ/mol):

C#CN1CC(C(C)(C)C)CC1=O

bond: radicals formed, bond dissociation enthalpy (kJ/mol)
- C-N: [C]#C + CC(C)(C)C1C[N]C(=O)C1, 517
- C-C: C#CN1C[CH]CC1=O + tert-butyl radical (C[C](C)C), 353
- C-C: C#CN1CC([C](C)C)CC1=O + methyl radical ([CH3]), 363
- C-H: [C]#CN1CC(C(C)(C)C)CC1=O + hydrogen atom ([H]), 513
- C-H: C#CN1[CH]C(C(C)(C)C)CC1=O + hydrogen atom ([H]), 392
- C-H: C#CN1C[C](C(C)(C)C)CC1=O + hydrogen atom ([H]), 401
- C-H: C#CN1CC(C([CH2])(C)C)CC1=O + hydrogen atom ([H]), 426
- C-H: C#CN1CC(C(C)(C)C)[CH]C1=O + hydrogen atom ([H]), 393

COC(=O)c1ccc2ccc(C(C)C)cc2n1

- C-O: methyl radical ([CH3]) + CC(C)c1ccc2ccc(C([O])=O)nc2c1, 365
- C-O: methoxy radical (C[O]) + CC(C)c1ccc2ccc([C]=O)nc2c1, 419
- C-C: CO[C]=O + CC(C)c1ccc2cc[c]nc2c1, 415
- C-C: COC(=O)c1ccc2cc[c]cc2n1 + isopropyl radical (C[CH]C), 425
- C-C: C[CH]c1ccc2ccc(C(=O)OC)nc2c1 + methyl radical ([CH3]), 317
- C-H: [CH2]OC(=O)c1ccc2ccc(C(C)C)cc2n1 + hydrogen atom ([H]), 414
- C-H: COC(=O)c1[c]cc2ccc(C(C)C)cc2n1 + hydrogen atom ([H]), 481
- C-H: COC(=O)c1c[c]c2ccc(C(C)C)cc2n1 + hydrogen atom ([H]), 471
- C-H: COC(=O)c1ccc2[c]cc(C(C)C)cc2n1 + hydrogen atom ([H]), 472
- C-H: COC(=O)c1ccc2c[c]c(C(C)C)cc2n1 + hydrogen atom ([H]), 469
- C-H: COC(=O)c1ccc2ccc([C](C)C)cc2n1 + hydrogen atom ([H]), 360
- C-H: [CH2]C(C)c1ccc2ccc(C(=O)OC)nc2c1 + hydrogen atom ([H]), 425
- C-H: COC(=O)c1ccc2ccc(C(C)C)[c]c2n1 + hydrogen atom ([H]), 480

COP(=O)(OC)OCCCCCl

- C-O: methyl radical ([CH3]) + COP([O])(=O)OCCCCCl, 385
- O-P: methoxy radical (C[O]) + CO[P](=O)OCCCCCl, 477
- O-P: CO[P](=O)OC + [O]CCCCCl, 479
- C-O: COP([O])(=O)OC + [CH2]CCCCl, 393
- C-C: [CH2]OP(=O)(OC)OC + [CH2]CCCl, 387
- C-C: [CH2]COP(=O)(OC)OC + [CH2]CCl, 386
- C-C: [CH2]CCOP(=O)(OC)OC + [CH2]Cl, 378
- C-Cl: [CH2]CCCOP(=O)(OC)OC + chlorine atom ([Cl]), 361
- C-H: [CH2]OP(=O)(OC)OCCCCCl + hydrogen atom ([H]), 421
- C-H: COP(=O)(OC)O[CH]CCCCl + hydrogen atom ([H]), 414
- C-H: COP(=O)(OC)OC[CH]CCCl + hydrogen atom ([H]), 421
- C-H: COP(=O)(OC)OCC[CH]CCl + hydrogen atom ([H]), 413
- C-H: COP(=O)(OC)OCCC[CH]Cl + hydrogen atom ([H]), 408

ON=Cc1cc(Br)[nH]n1

- N-O: hydroxyl radical ([OH]) + [N]=Cc1cc(Br)[nH]n1, 265
- C-C: [CH]=NO + Brc1c[c]n[nH]1, 492
- C-Br: ON=Cc1c[c][nH]n1 + bromine atom ([Br]), 359
- O-H: [O]N=Cc1cc(Br)[nH]n1 + hydrogen atom ([H]), 349
- C-H: ON=[C]c1cc(Br)[nH]n1 + hydrogen atom ([H]), 448
- C-H: ON=Cc1[c]c(Br)[nH]n1 + hydrogen atom ([H]), 513
- N-H: ON=CC1=N[N]C(Br)=C1 + hydrogen atom ([H]), 421

C#CCC1C=CCCC1[SiH3]

- C-C: [C]#C + [CH2]C1C=CCCC1[SiH3], 526
- C-C: C#C[CH2] + [SiH3]C1[CH]C=CCC1, 254
- C-Si: C#CCC1[CH]CCC=C1 + [SiH3], 345
- C-H: [C]#CCC1C=CCCC1[SiH3] + hydrogen atom ([H]), 557
- C-H: C#C[CH]C1C=CCCC1[SiH3] + hydrogen atom ([H]), 373
- C-H: C#CC[C]1C=CCCC1[SiH3] + hydrogen atom ([H]), 339
- C-H: C#CCC1[C]=CCCC1[SiH3] + hydrogen atom ([H]), 458
- C-H: C#CCC1C=[C]CCC1[SiH3] + hydrogen atom ([H]), 457
- C-H: C#CCC1C=C[CH]CC1[SiH3] + hydrogen atom ([H]), 352
- C-H: C#CCC1C=CC[CH]C1[SiH3] + hydrogen atom ([H]), 401
- C-H: C#CCC1C=CCC[C]1[SiH3] + hydrogen atom ([H]), 395
- Si-H: C#CCC1C=CCCC1[SiH2] + hydrogen atom ([H]), 385

N#Cc1cccc(C(=O)NCC(=O)O)c1

- C-C: [C]#N + O=C(O)CNC(=O)c1c[c]ccc1, 556
- C-C: N#Cc1c[c]ccc1 + O=[C]NCC(=O)O, 427
- C-N: N#Cc1cccc([C]=O)c1 + [NH]CC(=O)O, 409
- C-N: N#Cc1cccc(C([NH])=O)c1 + [CH2]C(=O)O, 382
- C-C: [CH2]NC(=O)c1cccc(C#N)c1 + O=[C]O, 360
- C-O: N#Cc1cccc(C(=O)NC[C]=O)c1 + hydroxyl radical ([OH]), 466
- C-H: N#Cc1[c]ccc(C(=O)NCC(=O)O)c1 + hydrogen atom ([H]), 480
- C-H: N#Cc1c[c]cc(C(=O)NCC(=O)O)c1 + hydrogen atom ([H]), 475
- C-H: N#Cc1cc[c]c(C(=O)NCC(=O)O)c1 + hydrogen atom ([H]), 468
- N-H: N#Cc1cccc(C(=O)[N]CC(=O)O)c1 + hydrogen atom ([H]), 460
- C-H: N#Cc1cccc(C(=O)N[CH]C(=O)O)c1 + hydrogen atom ([H]), 353
- O-H: N#Cc1cccc(C(=O)NCC([O])=O)c1 + hydrogen atom ([H]), 469
- C-H: N#Cc1[c]c(C(=O)NCC(=O)O)ccc1 + hydrogen atom ([H]), 473

COC(=O)c1ccc(C(N)=O)cn1

- C-O: methyl radical ([CH3]) + NC(=O)c1ccc(C([O])=O)nc1, 368
- C-O: methoxy radical (C[O]) + NC(=O)c1ccc([C]=O)nc1, 422
- C-C: CO[C]=O + NC(=O)c1cc[c]nc1, 419
- C-C: COC(=O)c1cc[c]cn1 + N[C]=O, 420
- C-N: COC(=O)c1ccc([C]=O)cn1 + amino radical ([NH2]), 415
- C-H: [CH2]OC(=O)c1ccc(C(N)=O)cn1 + hydrogen atom ([H]), 415
- C-H: COC(=O)c1[c]cc(C(N)=O)cn1 + hydrogen atom ([H]), 481
- C-H: COC(=O)c1c[c]c(C(N)=O)cn1 + hydrogen atom ([H]), 465
- N-H: COC(=O)c1ccc(C([NH])=O)cn1 + hydrogen atom ([H]), 465
- C-H: COC(=O)c1ccc(C(N)=O)[c]n1 + hydrogen atom ([H]), 438

C=CCCCC(Br)OC

- C-C: vinyl radical ([CH]=C) + [CH2]CCC(Br)OC, 419
- C-C: allyl radical ([CH2]C=C) + [CH2]CC(Br)OC, 313
- C-C: [CH2]CC=C + [CH2]C(Br)OC, 368
- C-C: [CH2]CCC=C + CO[CH]Br, 376
- C-Br: C=CCCC[CH]OC + bromine atom ([Br]), 296
- C-O: C=CCCC[CH]Br + methoxy radical (C[O]), 371
- C-O: C=CCCCC([O])Br + methyl radical ([CH3]), 353
- C-H: [CH]=CCCCC(Br)OC + hydrogen atom ([H]), 464
- C-H: C=[C]CCCC(Br)OC + hydrogen atom ([H]), 451
- C-H: C=C[CH]CCC(Br)OC + hydrogen atom ([H]), 358
- C-H: C=CC[CH]CC(Br)OC + hydrogen atom ([H]), 416
- C-H: C=CCCC[C](Br)OC + hydrogen atom ([H]), 401
- C-H: [CH2]OC(Br)CCCC=C + hydrogen atom ([H]), 411